# Deprotonation enthalpy by substituent, computed (isolated molecules, 298.15 K, from a machine-learned potential, ±0.02 eV)

substituent: molecule | product | deprotonation enthalpy (eV)
- chloro: O=C(OCS)C(O)Cl | O=C(OCS)[C-](O)Cl | 15.684
- phenyl: O=C(OCS)C(O)c1ccccc1 | O=C(OCS)[C-](O)c1ccccc1 | 15.054
- H: O=C(CO)OCS | O=C([CH-]O)OCS | 15.733
- carboxy: O=C(O)C(O)C(=O)OCS | O=C(O)[C-](O)C(=O)OCS | 14.653
- cyclopropyl: O=C(OCS)C(O)C1CC1 | O=C(OCS)[C-](O)C1CC1 | 15.687